**Conformers (computed, isolated molecules, atoms numbered as in the SMILES, hydrogens last, ±0.004 eV)**

COc1ccc([C@@H](CN(C)C)C(=O)O)cc1:

conformer  shape                                                                                                                        relative energy (eV)
1          C1-O2-C3-C4 1°; C5-C6-C7-C8 103°; C6-C7-C8-N9 -173°; C7-C8-N9-C10 -160°; C6-C7-C12-O13 19°; hydrogen bond O14-H···N9 1.73 Å  0.000
2          C1-O2-C3-C4 179°; C5-C6-C7-C8 66°; C6-C7-C8-N9 68°; C7-C8-N9-C10 -89°; C6-C7-C12-O13 91°; hydrogen bond O14-H···N9 1.73 Å    0.015
3          C1-O2-C3-C4 -180°; C5-C6-C7-C8 -64°; C6-C7-C8-N9 -177°; C7-C8-N9-C10 78°; C6-C7-C12-O13 -74°                                 0.031
4          C1-O2-C3-C4 180°; C5-C6-C7-C8 -59°; C6-C7-C8-N9 174°; C7-C8-N9-C10 -169°; C6-C7-C12-O13 111°                                 0.057
5          C1-O2-C3-C4 -1°; C5-C6-C7-C8 -57°; C6-C7-C8-N9 174°; C7-C8-N9-C10 68°; C6-C7-C12-O13 111°                                    0.062

COc1ccc([C@@H](CNC(C)=O)C(=O)O)cc1:

conformer  shape                                                                                          relative energy (eV)
1          C1-O2-C3-C4 1°; C5-C6-C7-C8 104°; C6-C7-C8-N9 -178°; C7-C8-N9-C10 78°; C8-N9-C10-C11 -177°     0.000
2          C1-O2-C3-C4 0°; C5-C6-C7-C8 -72°; C6-C7-C8-N9 -178°; C7-C8-N9-C10 78°; C8-N9-C10-C11 -174°     0.006
3          C1-O2-C3-C4 179°; C5-C6-C7-C8 107°; C6-C7-C8-N9 -55°; C7-C8-N9-C10 -70°; C8-N9-C10-C11 174°    0.051
4          C1-O2-C3-C4 180°; C5-C6-C7-C8 -77°; C6-C7-C8-N9 -170°; C7-C8-N9-C10 76°; C8-N9-C10-C11 -172°   0.109
5          C1-O2-C3-C4 -180°; C5-C6-C7-C8 112°; C6-C7-C8-N9 -179°; C7-C8-N9-C10 78°; C8-N9-C10-C11 -178°  0.109

COc1ccc([C@@H](COC(C)=O)C(=O)O)cc1:

conformer  shape                                                                                           relative energy (eV)
1          C1-O2-C3-C4 -180°; C5-C6-C7-C8 -70°; C6-C7-C8-O9 -176°; C7-C8-O9-C10 81°; C8-O9-C10-C11 -180°   0.000
2          C1-O2-C3-C4 -179°; C5-C6-C7-C8 -64°; C6-C7-C8-O9 -176°; C7-C8-O9-C10 -174°; C8-O9-C10-C11 178°  0.020
3          C1-O2-C3-C4 0°; C5-C6-C7-C8 -60°; C6-C7-C8-O9 177°; C7-C8-O9-C10 80°; C8-O9-C10-C11 -177°       0.051
4          C1-O2-C3-C4 180°; C5-C6-C7-C8 -59°; C6-C7-C8-O9 -179°; C7-C8-O9-C10 -178°; C8-O9-C10-C11 178°   0.065
5          C1-O2-C3-C4 179°; C5-C6-C7-C8 108°; C6-C7-C8-O9 68°; C7-C8-O9-C10 95°; C8-O9-C10-C11 -174°      0.094

COc1ccc(C[C@@H](C#N)C(=O)O)cc1:

conformer  shape                                                                                            relative energy (eV)
1          C1-O2-C3-C4 -1°; C5-C6-C7-C8 85°; C6-C7-C8-C9 -65°; C7-C8-C11-O12 55°; C8-C11-O13-H24 179°       0.000
2          C1-O2-C3-C4 0°; C5-C6-C7-C8 97°; C6-C7-C8-C9 172°; C7-C8-C11-O12 -35°; C8-C11-O13-H24 178°       0.005
3          C1-O2-C3-C4 0°; C5-C6-C7-C8 -94°; C6-C7-C8-C9 -66°; C7-C8-C11-O12 58°; C8-C11-O13-H24 179°       0.007
4          C1-O2-C3-C4 178°; C5-C6-C7-C8 -99°; C6-C7-C8-C9 -69°; C7-C8-C11-O12 -119°; C8-C11-O13-H24 -180°  0.027
5          C1-O2-C3-C4 -180°; C5-C6-C7-C8 -78°; C6-C7-C8-C9 179°; C7-C8-C11-O12 120°; C8-C11-O13-H24 -179°  0.031